Calculated reaction enthalpies from bond strengths (gas phase, 298.15 K, bond dissociation enthalpies in kcal/mol, ±0.6 kcal/mol)

COCOC(=O)c1cccc(OC(C)=O)c1 + [H][H] → CC(=O)Oc1cccc(C=O)c1 + COCO; broken C-O in COCOC(=O)c1cccc(OC(C)=O)c1 97.2, H-H in [H][H] 104.1; formed C-H in CC(=O)Oc1cccc(C=O)c1 91.2, O-H in COCO 105.0; ΔH 201.3 - 196.2 = 5.1 kcal/mol